# Geometry, calculated (isolated molecules, Å, at the energy minimum)

20
C6H10O3S
H -0.256 -2.138 1.349
H -2.327 -2.958 -1.290
H -1.749 -0.345 1.695
C 1.018 0.633 0.456
O -0.180 -2.350 -1.720
H 1.621 -1.176 -0.627
C -1.060 -0.183 0.872
C -0.758 -2.139 -0.689
H 1.860 -1.230 1.125
H 1.432 3.470 -0.250
H -0.299 3.123 -0.014
H 0.303 3.619 -1.608
H 1.838 1.146 0.952
C -0.215 -1.430 0.523
O -2.035 -2.528 -0.477
C 1.204 -0.879 0.332
C 0.535 3.057 -0.707
O -0.119 0.799 1.279
H -1.613 0.165 -0.003
S 0.801 1.345 -1.200

Structure: CS[C@@H]1C[C@H](C(=O)O)CO1